One bond to hydrogen stretched or pressed, calculated positions (Å) and forces (eV/Å, ±0.009). Atoms in the order of the SMILES, hydrogens last

molecule                        bond    relaxed length (Å)  length (Å)  force on H, away from its neighbour (eV/Å)  energy above the relaxed shape (eV)
CCC[C@H](O)[C@@H](O)S(C)(=O)=O  C1–H13  1.088               1.306       -3.952                                      0.526

CCC[C@H](O)[C@@H](O)S(C)(=O)=O:

atom x y z Fx Fy Fz
C1 -0.290 -2.947 -1.587 -1.499 -2.458 -1.708
C2 -0.542 -1.618 -2.285 -0.116 -0.140 -0.157
C3 0.197 -0.447 -1.644 0.060 -0.077 0.065
C4 -0.210 -0.197 -0.205 -0.026 0.042 0.016
O5 -1.611 0.040 -0.178 0.008 -0.009 0.003
C6 0.496 1.050 0.351 -0.013 -0.004 -0.011
O7 -0.077 2.225 -0.127 0.011 -0.010 0.002
S8 0.364 0.978 2.155 0.000 -0.009 0.026
C9 0.902 2.566 2.696 0.010 -0.003 -0.004
O10 1.285 -0.018 2.623 -0.010 0.013 -0.008
O11 -1.039 0.850 2.474 0.013 -0.003 -0.004
H12 -0.681 -2.946 -0.571 -0.115 -0.157 -0.074
H13 -0.870 -3.926 -2.227 1.766 2.943 1.959
H14 0.777 -3.166 -1.535 -0.074 -0.156 -0.104
H15 -0.225 -1.689 -3.327 -0.002 0.008 0.020
H16 -1.609 -1.401 -2.294 0.011 0.002 0.005
H17 0.020 0.465 -2.216 -0.012 0.006 -0.026
H18 1.274 -0.637 -1.659 -0.010 0.010 -0.003
H19 0.048 -1.055 0.420 0.011 -0.008 0.006
H20 -1.873 0.087 0.751 0.000 0.004 0.000
H21 1.563 1.042 0.130 0.007 0.001 0.001
H22 -1.005 2.006 -0.294 -0.009 0.003 -0.002
H23 0.263 3.324 2.255 -0.004 0.003 -0.007
H24 1.940 2.701 2.406 -0.003 -0.002 0.003
H25 0.807 2.553 3.779 -0.001 0.000 0.005